Bond lengths and angles, computed (gas phase, atoms numbered as in the SMILES, hydrogens last):

Cl/C=C\C=C\CCl:

bond: length (Å)
Cl1-C2: 1.724
C2=C3: 1.337
C3-C4: 1.448
C4=C5: 1.340
C5-C6: 1.484
C6-Cl7: 1.797
C2-H8: 1.078
C3-H9: 1.083
C4-H10: 1.083
C5-H11: 1.084
C6-H12: 1.086
C6-H13: 1.086

angle: value (degrees)
Cl1-C2-C3: 123.6
C2-C3-C4: 125.9
C3-C4-C5: 122.8
C4-C5-C6: 122.8
C5-C6-Cl7: 110.5

CN(C)N1CC[C@H](C(F)(F)F)CC1=O:

bond: length (Å)
C1-N2: 1.459
N2-C3: 1.459
N2-N4: 1.410
N4-C5: 1.457
C5-C6: 1.515
C6-C7: 1.520
C7-C8: 1.509
C8-F9: 1.340
C8-F10: 1.340
C8-F11: 1.338
C7-C12: 1.521
C12-C13: 1.519
C13=O14: 1.220
C13-N4: 1.364
C1-H15: 1.089
C1-H16: 1.091
C1-H17: 1.089
C3-H18: 1.092
C3-H19: 1.089
C3-H20: 1.088
C5-H21: 1.088
C5-H22: 1.095
C6-H23: 1.089
C6-H24: 1.091
C7-H25: 1.093
C12-H26: 1.087
C12-H27: 1.092

angle: value (degrees)
C1-N2-C3: 112.9
C1-N2-N4: 112.3
C3-N2-N4: 111.8
N2-N4-C5: 112.4
N2-N4-C13: 121.0
C5-N4-C13: 125.7
N4-C5-C6: 112.4
C5-C6-C7: 109.1
C6-C7-C8: 111.7
C6-C7-C12: 108.8
C8-C7-C12: 111.2
C7-C8-F9: 111.4
C7-C8-F10: 112.1
C7-C8-F11: 111.7

CCCC(O)(O)c1ccc(C#N)cc1:

bond: length (Å)
C1-C2: 1.522
C2-C3: 1.521
C3-C4: 1.525
C4-O5: 1.410
C4-O6: 1.408
C4-C7: 1.517
C7:C8: 1.395
C8:C9: 1.386
C9:C10: 1.396
C10-C11: 1.435
C11#N12: 1.158
C10:C13: 1.395
C13:C14: 1.388
C14:C7: 1.393
C1-H15: 1.090
C1-H16: 1.090
C1-H17: 1.089
C2-H18: 1.091
C2-H19: 1.090
C3-H20: 1.095
C3-H21: 1.092
O5-H22: 0.961
O6-H23: 0.962
C8-H24: 1.080
C9-H25: 1.080
C13-H26: 1.080
C14-H27: 1.080

angle: value (degrees)
C1-C2-C3: 111.4
C2-C3-C4: 115.2
C3-C4-O5: 110.5
C3-C4-O6: 106.4
C3-C4-C7: 112.1
O5-C4-O6: 110.1
O5-C4-C7: 106.0
O6-C4-C7: 111.8
C4-C7-C8: 120.1
C4-C7-C14: 120.4
C8-C7-C14: 119.5
C7-C8-C9: 120.4
C8-C9-C10: 119.7
C9-C10-C11: 120.0

COc1ccc(/C=C/[C@H](O)[N+](=O)[O-])cc1:

bond: length (Å)
C1-O2: 1.415
O2-C3: 1.356
C3:C4: 1.390
C4:C5: 1.394
C5:C6: 1.392
C6-C7: 1.463
C7=C8: 1.336
C8-C9: 1.500
C9-O10: 1.373
C9-N11: 1.535
N11=O12: 1.216
N11-O13: 1.219
C6:C14: 1.404
C14:C15: 1.379
C15:C3: 1.400
C1-H16: 1.091
C1-H17: 1.084
C1-H18: 1.091
C4-H19: 1.079
C5-H20: 1.082
C7-H21: 1.084
C8-H22: 1.082
C9-H23: 1.088
O10-H24: 0.966
C14-H25: 1.081
C15-H26: 1.080

angle: value (degrees)
C1-O2-C3: 116.9
O2-C3-C4: 124.6
O2-C3-C15: 115.6
C4-C3-C15: 119.7
C3-C4-C5: 119.2
C4-C5-C6: 121.9
C5-C6-C7: 118.9
C5-C6-C14: 117.8
C7-C6-C14: 123.3
C6-C7-C8: 126.5
C7-C8-C9: 122.0
C8-C9-O10: 116.1
C8-C9-N11: 105.9
O10-C9-N11: 109.1